**Calculated reaction enthalpies from bond strengths (gas phase, 298.15 K, bond dissociation enthalpies in kJ/mol, machine-learned potential, ±2 kJ/mol)**

N#CCOCCc1ccccc1 + chlorine, ClCl -> N#CCOCCc1cccc(Cl)c1 + hydrogen chloride, Cl: ΔH -123 kJ/mol
  broken: C-H in N#CCOCCc1ccccc1 472, Cl-Cl in chlorine, ClCl 242
  formed: C-Cl in N#CCOCCc1cccc(Cl)c1 406, H-Cl in hydrogen chloride, Cl 431

N#CCOCF + hydrogen chloride, Cl -> FCOCCl + hydrogen cyanide, C#N: ΔH 32 kJ/mol
  broken: C-C in N#CCOCF 479, Cl-H in hydrogen chloride, Cl 431
  formed: C-Cl in FCOCCl 350, C-H in hydrogen cyanide, C#N 528

N#CCOCN + chlorine, ClCl -> hydrogen chloride, Cl + N#CC(Cl)OCN: ΔH -115 kJ/mol
  broken: H-C in N#CCOCN 366, Cl-Cl in chlorine, ClCl 242
  formed: H-Cl in hydrogen chloride, Cl 431, C-Cl in N#CC(Cl)OCN 292

NC(=O)COCC(=O)O + water, O -> O=C(O)COO + acetamide, CC(N)=O: ΔH 238 kJ/mol
  broken: O-C in NC(=O)COCC(=O)O 351, O-H in water, O 496
  formed: O-O in O=C(O)COO 197, C-H in acetamide, CC(N)=O 412

NC(=O)COCCc1ccccc1 + hydrogen fluoride, F -> fluorobenzene, Fc1ccccc1 + CCOCC(N)=O: ΔH 51 kJ/mol
  broken: C-C in NC(=O)COCCc1ccccc1 441, F-H in hydrogen fluoride, F 570
  formed: C-F in fluorobenzene, Fc1ccccc1 530, C-H in CCOCC(N)=O 430

NC(=O)COCS + methane, C -> acetamide, CC(N)=O + COCS: ΔH 20 kJ/mol
  broken: C-C in NC(=O)COCS 356, C-H in methane, C 438
  formed: C-C in acetamide, CC(N)=O 367, C-H in COCS 407